Bond strengths (computed, isolated molecules, 298.15 K, ±2 kJ/mol)

CN1CCC(N)CC1=O:

bond: radicals formed | bond dissociation enthalpy (kJ/mol)
N-H: CN1CCC([NH])CC1=O + [H] | 422.0
C-H: CN1C[CH]C(N)CC1=O + [H] | 419.4
C-H: CN1CCC(N)[CH]C1=O + [H] | 400.2
C-H: [CH2]N1CCC(N)CC1=O + [H] | 391.6
C-N: [CH3] + NC1CC[N]C(=O)C1 | 383.8
C-H: CN1CC[C](N)CC1=O + [H] | 382.1
C-H: CN1[CH]CC(N)CC1=O + [H] | 380.4
C-N: CN1CC[CH]CC1=O + [NH2] | 362.4

CSc1nc(CO)co1:

C-H: CSc1nc(CO)[c]o1 + [H] | 510.7
C-C: CSc1n[c]co1 + [CH2]O | 449.1
O-H: CSc1nc(C[O])co1 + [H] | 443.1
C-H: [CH2]Sc1nc(CO)co1 + [H] | 402.2
C-S: C[S] + OCc1co[c]n1 | 393.7
C-H: CSc1nc([CH]O)co1 + [H] | 346.4
C-O: [CH2]c1coc(SC)n1 + [OH] | 343.4
C-S: [CH3] + OCc1coc([S])n1 | 286.5

NC(=O)Nc1cccs1:

C-H: NC(=O)Nc1cc[c]s1 + [H] | 488.5
C-H: NC(=O)Nc1[c]ccs1 + [H] | 487.3
C-H: NC(=O)Nc1c[c]cs1 + [H] | 483.1
C-N: [NH]C(N)=O + [c]1cccs1 | 454.2
N-H: [NH]C(=O)Nc1cccs1 + [H] | 440.6
C-N: [NH2] + O=[C]Nc1cccs1 | 411.0
N-H: NC(=O)[N]c1cccs1 + [H] | 337.2
C-N: N[C]=O + [NH]c1cccs1 | 306.0

N#Cc1cnc(O)cn1:

C-C: [C]#N + Oc1cn[c]cn1 | 533.9
C-O: N#Cc1cn[c]cn1 + [OH] | 485.0
C-H: N#Cc1[c]nc(O)cn1 + [H] | 459.9
C-H: N#Cc1cnc(O)[c]n1 + [H] | 455.4
O-H: N#Cc1cnc([O])cn1 + [H] | 409.3

NCC(=O)Cl:

N-H: [NH]CC(=O)Cl + [H] | 426.8
C-Cl: NC[C]=O + [Cl] | 353.3
C-N: [NH2] + [CH2]C(=O)Cl | 345.1
C-C: [CH2]N + O=[C]Cl | 337.6
C-H: N[CH]C(=O)Cl + [H] | 326.8

CC(C)CSCC#N:

C-C: [CH2]SCC(C)C + [C]#N | 465.1
C-H: [CH2]C(C)CSCC#N + [H] | 427.1
C-H: C[C](C)CSCC#N + [H] | 397.6
C-H: CC(C)[CH]SCC#N + [H] | 397.3
C-C: [CH3] + C[CH]CSCC#N | 364.0
C-H: CC(C)CS[CH]C#N + [H] | 350.0
C-C: C[CH]C + [CH2]SCC#N | 346.2
C-S: [CH2]C(C)C + N#CC[S] | 322.4
C-S: CC(C)C[S] + [CH2]C#N | 272.2

N#Cc1csc(O)n1:

C-C: [C]#N + Oc1n[c]cs1 | 557.9
C-H: N#Cc1[c]sc(O)n1 + [H] | 502.7
C-O: N#Cc1cs[c]n1 + [OH] | 479.1
O-H: N#Cc1csc([O])n1 + [H] | 351.5

OCc1cc(O)no1:

C-H: OCc1[c]c(O)no1 + [H] | 512.1
C-O: OCc1c[c]no1 + [OH] | 488.4
C-C: [CH2]O + Oc1c[c]on1 | 442.5
O-H: [O]Cc1cc(O)no1 + [H] | 440.9
O-H: [O]c1cc(CO)on1 + [H] | 387.5
C-H: O[CH]c1cc(O)no1 + [H] | 349.2
C-O: [OH] + [CH2]c1cc(O)no1 | 331.8